# Conformers, computed (isolated molecules, atoms numbered as in the SMILES, hydrogens last, machine-learned potential, ±0.4 kJ/mol)

## C=CC[C@@H](Br)CCC(=C)C

| conformer | shape | relative energy (kJ/mol) |
| --- | --- | --- |
| 1 | C1-C2-C3-C4 -120°; C2-C3-C4-Br5 -67°; C3-C4-C6-C7 172°; C4-C6-C7-C8 -58°; C6-C7-C8-C9 113° | 0.0 |
| 2 | C1-C2-C3-C4 118°; C2-C3-C4-Br5 169°; C3-C4-C6-C7 171°; C4-C6-C7-C8 -68°; C6-C7-C8-C9 -14° | 2.4 |
| 3 | C1-C2-C3-C4 -121°; C2-C3-C4-Br5 -69°; C3-C4-C6-C7 62°; C4-C6-C7-C8 175°; C6-C7-C8-C9 -112° | 3.5 |
| 4 | C1-C2-C3-C4 120°; C2-C3-C4-Br5 176°; C3-C4-C6-C7 -55°; C4-C6-C7-C8 -177°; C6-C7-C8-C9 0° | 4.2 |
| 5 | C1-C2-C3-C4 -109°; C2-C3-C4-Br5 179°; C3-C4-C6-C7 -54°; C4-C6-C7-C8 -176°; C6-C7-C8-C9 113° | 6.0 |

## CC(C)c1ccc(N(C)C)cn1

| conformer | shape | relative energy (kJ/mol) |
| --- | --- | --- |
| 1 | C1-C2-C4-C5 -119°; C6-C7-N8-C9 -20° | 0.0 |
| 2 | C1-C2-C4-C5 -107°; C6-C7-N8-C9 -160° | 2.7 |
| 3 | C1-C2-C4-C5 62°; C6-C7-N8-C9 163° | 3.4 |

## O=C(Nc1cnncn1)c1nc[nH]n1

| conformer | shape | relative energy (kJ/mol) |
| --- | --- | --- |
| 1 | O1-C2-N3-C4 0°; C2-N3-C4-C5 0°; O1-C2-C10-N11 179° | 0.0 |
| 2 | O1-C2-N3-C4 0°; C2-N3-C4-C5 1°; O1-C2-C10-N11 0° | 4.7 |
| 3 | O1-C2-N3-C4 0°; C2-N3-C4-C5 -180°; O1-C2-C10-N11 -180°; hydrogen bond N3-H···N11 2.16 Å | 26.4 |
| 4 | O1-C2-N3-C4 0°; C2-N3-C4-C5 -179°; O1-C2-C10-N11 0°; hydrogen bond N3-H···N14 2.18 Å | 32.2 |

19
O=C(Nc1cnncn1)c1nc[nH]n1 conformer 1, 0.0 kJ/mol
O 0.594 1.457 1.327
C 0.050 0.456 0.923
N 0.109 -0.017 -0.366
C 0.777 0.543 -1.437
C 1.536 1.728 -1.379
N 2.140 2.193 -2.460
N 2.027 1.531 -3.615
C 1.302 0.422 -3.612
N 0.659 -0.122 -2.575
C -0.783 -0.425 1.786
N -1.402 -1.544 1.312
C -2.017 -2.006 2.379
N -1.772 -1.200 3.426
N -0.980 -0.175 3.068
H -0.397 -0.870 -0.565
H 1.650 2.288 -0.467
H 1.227 -0.095 -4.558
H -2.627 -2.890 2.437
H -2.092 -1.276 4.375

19
O=C(Nc1cnncn1)c1nc[nH]n1 conformer 2, 4.7 kJ/mol
O 0.285 1.112 1.692
C 0.476 0.251 0.868
N -0.278 0.063 -0.268
C -1.373 0.794 -0.684
C -1.908 1.902 0.002
N -2.963 2.542 -0.474
N -3.526 2.129 -1.615
C -2.980 1.083 -2.218
N -1.919 0.380 -1.814
C 1.579 -0.744 0.981
N 2.463 -0.766 2.010
C 3.234 -1.785 1.700
N 2.826 -2.341 0.543
N 1.760 -1.683 0.064
H -0.017 -0.697 -0.880
H -1.484 2.263 0.923
H -3.452 0.771 -3.138
H 4.073 -2.149 2.265
H 3.202 -3.127 0.043

19
O=C(Nc1cnncn1)c1nc[nH]n1 conformer 3, 26.4 kJ/mol
O 1.011 -1.286 -1.393
C 0.161 -0.889 -0.644
N 0.179 0.298 0.075
C 1.151 1.274 0.097
C 0.943 2.402 0.921
N 1.822 3.375 0.999
N 2.946 3.285 0.268
C 3.091 2.208 -0.486
N 2.248 1.173 -0.622
C -1.097 -1.643 -0.359
N -2.055 -1.177 0.496
C -2.965 -2.125 0.456
N -2.564 -3.099 -0.378
N -1.366 -2.810 -0.914
H -0.637 0.446 0.652
H 0.050 2.508 1.523
H 4.005 2.161 -1.060
H -3.895 -2.149 0.996
H -3.029 -3.954 -0.627

19
O=C(Nc1cnncn1)c1nc[nH]n1 conformer 4, 32.2 kJ/mol
O 1.133 0.389 1.756
C 0.213 0.416 0.986
N 0.163 -0.208 -0.255
C 1.128 -0.978 -0.869
C 0.847 -1.501 -2.150
N 1.712 -2.248 -2.799
N 2.895 -2.512 -2.219
C 3.108 -1.995 -1.020
N 2.283 -1.229 -0.290
C -1.056 1.154 1.266
N -1.277 1.850 2.410
C -2.491 2.319 2.228
N -2.970 1.923 1.033
N -2.058 1.170 0.398
H -0.696 -0.068 -0.766
H -0.094 -1.308 -2.649
H 4.068 -2.221 -0.579
H -3.050 2.932 2.913
H -3.858 2.112 0.605

## C(=C/c1ccccn1)/c1cccnc1

| conformer | shape | relative energy (kJ/mol) |
| --- | --- | --- |
| 1 | C1-C2-C3-C4 38°; C2-C1-C9-C10 42° | 0.0 |
| 2 | C1-C2-C3-C4 -38°; C2-C1-C9-C10 137° | 0.6 |
| 3 | C1-C2-C3-C4 164°; C2-C1-C9-C10 -37° | 4.4 |
| 4 | C1-C2-C3-C4 166°; C2-C1-C9-C10 136° | 4.9 |